Enthalpies of isomers (calculated, gas phase, 298.15 K, from a machine-learned potential, ±1 kJ/mol):

**C6H10OSSi**

isomer	relative enthalpy (kJ/mol)
CS[SiH2]Cc1ccco1	0
COCc1ccc([SiH3])s1	95
[SiH3]COCc1cccs1	118
CC#CCC(=S)OC[SiH3]	249
C#CCCC(=S)OC[SiH3]	257

**C13H18O**

isomer	relative enthalpy (kJ/mol)
OC[C@H]1CC[C@H](c2ccccc2)CC1	0
OC[C@H]1CC[C@@H](c2ccccc2)CC1	7

**C9H14O3S**

isomer	relative enthalpy (kJ/mol)
C=C[C@@H](O/C=C/S(C)(=O)=O)C1CC1	0
C=C[C@@H](O/C=C\S(C)(=O)=O)C1CC1	9

**C14H14N2**

isomer	relative enthalpy (kJ/mol)
Nc1ccc(C/C=C/c2ccncc2)cc1	0
Nc1ccc(C/C=C\c2ccncc2)cc1	8